Enthalpies of homolysis (computed, gas phase, 298.15 K, ±0.4 kcal/mol):

O=C1CCC(C2CC2)O1

bond: radicals formed | enthalpy of homolysis (kcal/mol)
C-C: O=C1CC[CH]O1 + [CH]1CC1 | 98.5
C-H: O=C1[CH]CC(C2CC2)O1 + [H] | 95.3
C-H: O=C1C[CH]C(C2CC2)O1 + [H] | 99.2
C-H: O=C1CC[C](C2CC2)O1 + [H] | 94.5
C-H: O=C1CCC([C]2CC2)O1 + [H] | 107.6
C-H: O=C1CCC(C2[CH]C2)O1 + [H] | 109.3

O=C1CCC(Cl)O1

C-Cl: O=C1CC[CH]O1 + [Cl] | 83.5
C-H: O=C1[CH]CC(Cl)O1 + [H] | 96.0
C-H: O=C1C[CH]C(Cl)O1 + [H] | 99.2
C-H: O=C1CC[C](Cl)O1 + [H] | 97.8

O=C1CCC(F)O1

C-F: O=C1CC[CH]O1 + [F] | 117.8
C-H: O=C1[CH]CC(F)O1 + [H] | 95.9
C-H: O=C1C[CH]C(F)O1 + [H] | 100.9
C-H: O=C1CC[C](F)O1 + [H] | 101.9

O=C1CCC(O)O1

C-O: O=C1CC[CH]O1 + [OH] | 101.0
C-H: O=C1[CH]CC(O)O1 + [H] | 95.6
C-H: O=C1C[CH]C(O)O1 + [H] | 101.1
C-H: O=C1CC[C](O)O1 + [H] | 97.7
O-H: [O]C1CCC(=O)O1 + [H] | 107.8

O=C1CCC(S)O1

C-S: O=C1CC[CH]O1 + [SH] | 72.9
C-H: O=C1[CH]CC(S)O1 + [H] | 95.6
C-H: O=C1C[CH]C(S)O1 + [H] | 98.8
C-H: O=C1CC[C](S)O1 + [H] | 94.1
S-H: O=C1CCC([S])O1 + [H] | 88.6

O=C1OC(Br)CC1S

C-Br: O=C1O[CH]CC1S + [Br] | 68.5
C-S: O=C1[CH]CC(Br)O1 + [SH] | 68.1
C-H: O=C1O[C](Br)CC1S + [H] | 98.5
C-H: O=C1OC(Br)[CH]C1S + [H] | 97.1
C-H: O=C1OC(Br)C[C]1S + [H] | 83.7
S-H: O=C1OC(Br)CC1[S] + [H] | 88.8